Electron affinities of radicals, computed (gas phase, 298.15 K, machine-learned potential, ±0.5 kcal/mol)

radical,anion,electron affinity (kcal/mol)
C#CCCC(=O)ON=CC[NH],C#CCCC(=O)ON=CC[NH-],39.0
C#CC=NOC(=O)[CH]C1CC1,C#CC=NOC(=O)[CH-]C1CC1,43.0
C#CC[CH]C(=O)ON=C,C#CC[CH-]C(=O)ON=C,47.0
C#CC[CH]C(=O)ON=CCN,C#CC[CH-]C(=O)ON=CCN,48.4
C#CC=NOC([CH2])=O,C#CC=NOC([CH2-])=O,49.8
[N-]=[N+]=N[CH]C(=O)OCCl,[N-]=[N+]=N[CH-]C(=O)OCCl,50.1
[N-]=[N+]=N[CH]C(=O)OCC=O,[N-]=[N+]=N[CH-]C(=O)OCC=O,50.2
[N-]=[N+]=NC(=O)CC(=O)O[CH]C=O,[N-]=[N+]=NC(=O)CC(=O)O[CH-]C=O,50.4
[N-]=[N+]=NCC(=O)O[CH]C=O,[N-]=[N+]=NCC(=O)O[CH-]C=O,52.7
[C]#CCCC(=O)ON=C,[C-]#CCCC(=O)ON=C,75.1
[C]#CCCC(=O)ON=CCN,[C-]#CCCC(=O)ON=CCN,79.7
[N-]=[N+]=NC(=O)[CH]C(=O)OCC(F)(F)F,[N-]=[N+]=NC(=O)[CH-]C(=O)OCC(F)(F)F,81.3
[N-]=[N+]=NC(=O)[CH]C(=O)OCC=O,[N-]=[N+]=NC(=O)[CH-]C(=O)OCC=O,81.6
[C]#CC=NOC(=O)CC1CC1,[C-]#CC=NOC(=O)CC1CC1,90.8
[C]#CC=NOC(C)=O,[C-]#CC=NOC(C)=O,91.0